Relaxed molecules: calculated positions (pm); atoms in no particular order

atom x y z
H1 248.5 97.6 124.8
H2 128.2 -86.6 245.4
C3 232.3 97.6 -82.4
H4 299.1 -69.4 -268.7
N5 102.4 178.2 -270.0
C6 -185.4 -4.5 36.0
H7 -273.6 19.7 -21.2
H8 -55.5 118.8 -82.1
C9 184.3 74.8 40.5
C10 166.1 63.2 -212.7
F11 -318.3 -280.9 202.6
F12 -422.7 -124.7 97.2
H13 89.9 -13.5 -197.5
C14 -194.7 -89.4 145.4
H15 331.5 140.2 -92.8
H16 70.3 155.7 -363.3
H17 168.8 254.1 -278.2
F18 -368.2 -98.2 303.8
H19 -90.0 -184.3 307.1
O20 264.5 13.1 -303.8
C21 52.3 19.5 74.7
C22 40.4 -64.1 186.4
C23 -326.3 -148.1 186.5
C24 -81.8 -118.9 221.4
C25 -62.4 50.1 1.0

Bonds of each atom but hydrogen, with their lengths:
C3: C9 133.9, C10 150.1, H15 108.5
N5: C10 143.4, H16 101.2, H17 101.2
C6: H7 107.9, C14 138.8, C25 139.1
C9: H1 108.4, C3 133.9, C21 147.1
C10: C3 150.1, N5 143.4, H13 109.2, O20 143.1
F11: C23 134.0
F12: C23 133.5
C14: C6 138.8, C23 149.8, C24 139.3
F18: C23 134.2
O20: H4 96.1, C10 143.1
C21: C9 147.1, C22 140.0, C25 139.7
C22: H2 108.1, C21 140.0, C24 138.4
C23: F11 134.0, F12 133.5, C14 149.8, F18 134.2
C24: C14 139.3, H19 108.1, C22 138.4
C25: C6 139.1, H8 108.0, C21 139.7

Double bond: C3=C9
Aromatic bonds: C6:C14, C6:C25, C14:C24, C21:C22, C21:C25, C22:C24

C10 [C@@H]: H13, O20, C3 clockwise seen from N5
C3=C9 Z: C10 and C21 on the same side

SMILES: N[C@@H](O)/C=C\c1ccc(C(F)(F)F)cc1

Atoms in the order of the SMILES: N5, C10, O20, C3, C9, C21, C25, C6, C14, C23, F12, F11, F18, C24, C22

---

atom x y z
H1 -52.1 44.7 354.5
C2 -5.0 -195.6 202.4
C3 36.2 -5.9 31.3
C4 26.0 87.6 -229.1
H5 -152.5 -27.8 -251.9
O6 110.1 211.8 -404.0
O7 -73.3 101.2 -436.6
C8 -67.1 -45.0 -54.3
C9 -105.7 -158.6 282.5
C10 40.1 -53.6 173.3
H11 33.7 -291.1 169.6
C12 134.5 80.5 -17.1
C13 -80.4 -10.5 264.9
N14 20.5 137.3 -367.0
H15 205.7 194.7 -186.2
H16 136.5 -28.5 217.8
H17 215.3 110.9 47.9
H18 -158.0 44.4 211.6
H19 -143.2 -112.8 -18.0
C20 -73.3 1.5 -184.8
C21 130.3 128.0 -147.5
H22 -178.4 -213.4 340.6

Bonds of each atom but hydrogen, with their lengths:
C2: C9 133.9, C10 151.8, H11 108.1
C3: C8 139.7, C10 149.8, C12 139.5
C4: N14 146.7, C20 138.7, C21 138.5
O6: N14 122.3
O7: N14 122.3
C8: C3 139.7, H19 108.2, C20 138.7
C9: C2 133.9, C13 151.3, H22 108.0
C10: C2 151.8, C3 149.8, C13 157.4, H16 109.1
C12: C3 139.5, H17 108.1, C21 138.8
C13: H1 109.0, C9 151.3, C10 157.4, H18 109.0
N14: C4 146.7, O6 122.3, O7 122.3
C20: C4 138.7, H5 107.9, C8 138.7
C21: C4 138.5, C12 138.8, H15 107.9

Double bonds: C2=C9, O7=N14
Aromatic bonds: C3:C8, C3:C12, C4:C20, C4:C21, C8:C20, C12:C21

SMILES: O=[N+]([O-])c1ccc([C@@H]2C=CC2)cc1

Atoms in the order of the SMILES: O7, N14, O6, C4, C20, C8, C3, C10, C2, C9, C13, C12, C21